A distorted molecule, calculated positions (Å) and forces (eV/Å, ±0.009). Atoms in the order of the SMILES, hydrogens last

O=[N+]([O-])c1ccc([C@@H]2CCC=C[C@@H]2[N+](=O)[O-])cc1:

Energy above the relaxed shape: 7.563 eV

atom x y z Fx Fy Fz
O1 1.528 0.667 5.181 1.413 4.391 -1.426
N2 1.615 1.705 4.348 -3.926 -6.973 -0.359
O3 1.893 2.838 4.480 0.999 1.100 0.947
C4 0.861 1.225 2.952 5.140 10.003 1.377
C5 0.995 2.225 1.970 -3.106 -4.938 -0.127
C6 0.373 1.776 0.778 3.257 7.216 2.030
C7 -0.003 0.589 0.578 -4.409 -11.417 -1.553
C8 -0.529 0.123 -0.825 -0.829 1.166 1.149
C9 -1.706 -0.859 -0.839 1.620 -2.526 0.296
C10 -2.289 -0.995 -2.422 -0.221 -4.258 7.686
C11 -1.250 -1.158 -3.287 9.583 0.894 -4.151
C12 0.267 -0.780 -3.071 -11.136 -0.563 4.541
C13 0.634 -0.302 -1.653 -0.389 3.515 -5.659
N14 1.523 -1.203 -1.134 -0.515 -2.970 2.028
O15 1.055 -2.327 -0.880 1.157 0.205 0.132
O16 2.614 -0.777 -0.907 2.466 -0.497 0.696
C17 -0.059 -0.561 1.587 5.008 15.572 1.712
C18 0.537 0.035 2.780 -3.328 -11.793 -0.160
H19 1.264 3.155 2.229 1.083 3.196 0.410
H20 0.282 2.507 0.021 -0.065 0.519 -1.045
H21 -0.900 0.998 -1.344 0.064 0.560 -0.144
H22 -1.132 -1.927 -0.470 -2.253 2.561 -1.183
H23 -2.507 -0.573 -0.084 0.936 -0.362 -1.141
H24 -2.936 -0.243 -2.421 -2.702 3.325 -1.039
H25 -2.864 -1.954 -2.229 0.255 0.946 -0.982
H26 -1.383 -1.564 -4.325 -0.168 0.479 1.073
H27 0.829 -1.032 -3.822 3.667 -1.107 -3.686
H28 1.312 0.566 -1.919 -1.016 -0.383 0.896
H29 -0.290 -1.432 1.425 -2.362 -8.877 -1.509
H30 0.699 -0.682 3.634 -0.226 1.015 -0.808